## Isomers, computed (isolated molecules, 298.15 K)

### C15H21F2N3O2S (±1.4 kJ/mol)

isomer,relative enthalpy (kJ/mol)
C[C@@H]1CS[C@H](C(N)=O)[C@@]1(COc1ccc(N(C)C)cn1)C(F)F,6
C[C@@H]1CS[C@H](C(N)=O)[C@]1(COc1ccc(N(C)C)cn1)C(F)F,4
C[C@@H]1CS[C@@H](C(N)=O)[C@]1(COc1ccc(N(C)C)cn1)C(F)F,3
C[C@@H]1CS[C@@H](C(N)=O)[C@@]1(COc1ccc(N(C)C)cn1)C(F)F,0

### C7H9NO2 (±0.8 kJ/mol)

isomer,relative enthalpy (kJ/mol)
CC(=O)C/C=C\C=N/C=O,17
CC(=O)C/C=C\C=N\C=O,8
CC(=O)C/C=C/C=N\C=O,7
CC(=O)C/C=C/C=N/C=O,0

### C12H21F3S (±1.1 kJ/mol)

isomer,relative enthalpy (kJ/mol)
CS[C@@H]1CC[C@@H](C(C)(C)C)C[C@@H]1C(F)(F)F,13
CS[C@@H]1CC[C@@H](C(C)(C)C)C[C@H]1C(F)(F)F,4
CS[C@@H]1CC[C@H](C(C)(C)C)C[C@H]1C(F)(F)F,2
CS[C@@H]1CC[C@H](C(C)(C)C)C[C@@H]1C(F)(F)F,0

### C12H15F2NO2S (±1.2 kJ/mol)

isomer,relative enthalpy (kJ/mol)
CCC(F)(F)[C@@H]1CC[C@@H](NC(=O)c2cccs2)O1,4
CCC(F)(F)[C@@H]1CC[C@H](NC(=O)c2cccs2)O1,0

### C7H7F2N3O (±2 kJ/mol)

isomer,relative enthalpy (kJ/mol)
CO/N=C/c1nccnc1C(F)F,308
O=C(Nc1ccncc1)NC(F)F,0

### C5H10O2 (±1.4 kJ/mol)

isomer,relative enthalpy (kJ/mol)
C=CCCOOC,394
CC[C@@H]1O[C@H]1CO,155
CCO/C=C/CO,146
C=CC[C@@H](O)CO,115
OC(O)CC1CC1,113
OC[C@@H]1CCOC1,99
CCC[C@@H](O)C=O,67
C[C@@H](O)CCC=O,63
O[C@@H]1CCCCO1,47
CCCCOC=O,30
CCCC(=O)OC,11
CCCOC(C)=O,0

### C5H6BBrO3 (±0.8 kJ/mol)

isomer,relative enthalpy (kJ/mol)
C=C/C=C(/B(O)O)C(=O)Br,14
C=C/C=C(\B(O)O)C(=O)Br,0

### C7H12BNO3 (±0.9 kJ/mol)

isomer,relative enthalpy (kJ/mol)
CC(=O)N/C(=C/B(O)O)C1CC1,16
CC(=O)N/C(=C\B(O)O)C1CC1,0